Computed vibrations (gas phase, harmonic)

CC(=O)N[C@@]12C[C@@H](C)CCS[C@@H]1[C@H](C)C[C@@H]2O, C13H23NO2S:

Vibrational wavenumbers, cm⁻¹: 53, 69, 85, 90, 118, 147, 155, 192, 212, 224, 234, 240, 263, 266, 276, 292, 302, 330, 347, 389, 422, 456, 476, 486, 501, 512, 520, 556, 601, 642, 672, 678, 720, 741, 776, 822, 868, 884, 895, 927, 942, 957, 972, 982, 1008, 1024, 1056, 1063, 1065, 1084, 1090, 1098, 1112, 1121, 1148, 1168, 1183, 1193, 1207, 1221, 1251, 1277, 1281, 1285, 1298, 1316, 1333, 1338, 1340, 1354, 1362, 1379, 1396, 1401, 1408, 1409, 1422, 1422, 1458, 1466, 1474, 1480, 1487, 1494, 1498, 1502, 1504, 1505, 1509, 1542, 1720, 2994, 3000, 3011, 3023, 3032, 3039, 3043, 3048, 3058, 3058, 3061, 3081, 3089, 3102, 3106, 3113, 3115, 3116, 3130, 3144, 3148, 3626, 3697
Zero-point energy: 221.4 kcal/mol
Entropy at 298.15 K (vibrations below 60 cm^-1 counted as 60): 550.0 J/(mol K)
Rotational constants (GHz): 0.552, 0.364, 0.310

CC(=O)N[C@@]12C[C@@H](C)CCS[C@@H]1[C@H](C)C[C@H]2O, C13H23NO2S:

Vibrational wavenumbers, cm⁻¹: 30, 51, 66, 82, 94, 106, 127, 145, 191, 213, 223, 236, 240, 250, 266, 273, 289, 311, 330, 343, 391, 406, 452, 465, 470, 523, 546, 553, 618, 651, 659, 668, 706, 731, 787, 826, 867, 876, 898, 902, 949, 964, 972, 975, 999, 1015, 1046, 1055, 1060, 1082, 1089, 1095, 1110, 1129, 1151, 1157, 1192, 1196, 1212, 1220, 1241, 1249, 1286, 1293, 1294, 1303, 1314, 1328, 1337, 1354, 1359, 1368, 1379, 1402, 1405, 1409, 1415, 1419, 1428, 1472, 1480, 1486, 1490, 1494, 1500, 1500, 1504, 1505, 1508, 1538, 1729, 3012, 3024, 3028, 3034, 3046, 3048, 3054, 3054, 3054, 3066, 3078, 3083, 3099, 3100, 3107, 3108, 3111, 3114, 3117, 3137, 3147, 3612, 3858
Zero-point energy: 220.7 kcal/mol
Entropy at 298.15 K (vibrations below 60 cm^-1 counted as 60): 569.6 J/(mol K)
Rotational constants (GHz): 0.469, 0.403, 0.333

CC(=O)N[C@@]12C[C@@H](C)CCS[C@H]1[C@H](C)C[C@H]2O, C13H23NO2S:

Vibrational wavenumbers, cm⁻¹: 36, 58, 64, 74, 88, 103, 143, 156, 209, 224, 246, 253, 258, 270, 290, 294, 316, 329, 334, 384, 409, 416, 459, 482, 514, 584, 587, 589, 634, 662, 683, 689, 701, 787, 800, 838, 863, 881, 906, 940, 945, 957, 960, 984, 1009, 1034, 1042, 1061, 1063, 1075, 1088, 1105, 1110, 1125, 1145, 1172, 1189, 1195, 1215, 1220, 1246, 1260, 1286, 1292, 1309, 1327, 1335, 1338, 1344, 1352, 1358, 1370, 1396, 1401, 1407, 1410, 1413, 1417, 1471, 1480, 1483, 1492, 1496, 1498, 1503, 1505, 1506, 1508, 1510, 1556, 1716, 2992, 3004, 3021, 3027, 3028, 3036, 3038, 3038, 3057, 3058, 3065, 3068, 3080, 3096, 3102, 3103, 3114, 3114, 3116, 3139, 3152, 3519, 3545
Zero-point energy: 221.2 kcal/mol
Entropy at 298.15 K (vibrations below 60 cm^-1 counted as 60): 560.3 J/(mol K)
Rotational constants (GHz): 0.453, 0.418, 0.327